Computed electron affinities of radicals (isolated molecules, 298.15 K, from a machine-learned potential, ±2 kJ/mol)

| radical | anion | electron affinity (kJ/mol) |
| --- | --- | --- |
| CC(=O)[C]1CCCCC1c1ccccc1 | CC(=O)[C-]1CCCCC1c1ccccc1 | 170.4 |
| [CH2]C(=O)C1CCCCC1c1ccccc1 | [CH2-]C(=O)C1CCCCC1c1ccccc1 | 196.2 |
| C[Si](C)(C)C1NC(=O)[C]1C(F)(F)F | C[Si](C)(C)C1NC(=O)[C-]1C(F)(F)F | 254.2 |
| C[Si](C)(C)C1[N]C(=O)C1C(F)(F)F | C[Si](C)(C)C1[N-]C(=O)C1C(F)(F)F | 300.5 |